## Proton affinities, calculated (isolated molecules, 298.15 K, from a machine-learned potential, ±0.02 eV)

### NCc1c[nH]c2cc([N+](=O)[O-])ccc12

ion formed: atom, proton affinity (eV)
[NH3+]Cc1c[nH]c2cc([N+](=O)[O-])ccc12: N, 9.452

### NCc1ccc2c(Br)c[nH]c2c1

[NH3+]Cc1ccc2c(Br)c[nH]c2c1: N, 9.662

### NCc1ccc2c(C(=O)O)c[nH]c2c1

[NH3+]Cc1ccc2c(C(=O)O)c[nH]c2c1: N, 9.661
NCc1ccc2c(C(O)=[OH+])c[nH]c2c1: O, 9.168

### NCc1ccc2c(C3CC3)c[nH]c2c1

[NH3+]Cc1ccc2c(C3CC3)c[nH]c2c1: N, 9.821

### NCc1ccc2c(C=O)c[nH]c2c1

[NH3+]Cc1ccc2c(C=O)c[nH]c2c1: N, 9.620
NCc1ccc2c(C=[OH+])c[nH]c2c1: O, 9.506

### NCc1ccc2c(CN)c[nH]c2c1

NCc1ccc2c(C[NH3+])c[nH]c2c1: N, 9.881
NCc1c[nH]c2cc(C[NH3+])ccc12: N, 9.858

### NCc1ccc2c(CO)c[nH]c2c1

[NH3+]Cc1ccc2c(CO)c[nH]c2c1: N, 9.771

### NCc1ccc2c(F)c[nH]c2c1

[NH3+]Cc1ccc2c(F)c[nH]c2c1: N, 9.658

### NCc1ccc2c(S)c[nH]c2c1

[NH3+]Cc1ccc2c(S)c[nH]c2c1: N, 9.699
NCc1ccc2c([SH2+])c[nH]c2c1: S, 8.496

### NCc1ccc2c([N+](=O)[O-])c[nH]c2c1

[NH3+]Cc1ccc2c([N+](=O)[O-])c[nH]c2c1: N, 9.454

### Nc1c[nH]c2cc(-c3ccccc3)ccc12

[NH3+]c1c[nH]c2cc(-c3ccccc3)ccc12: N, 9.428

### Nc1c[nH]c2cc(C(=O)O)ccc12

[NH3+]c1c[nH]c2cc(C(=O)O)ccc12: N, 9.221
Nc1c[nH]c2cc(C(O)=[OH+])ccc12: O, 9.071